Conformers (computed, gas phase, atoms numbered as in the SMILES, hydrogens last, ±0.1 kcal/mol):

**CN(C)[C@@]1(NO)C[C@@H](B(O)O)S[C@H]1OC(F)(F)F**

| conformer | shape | relative energy (kcal/mol) |
| --- | --- | --- |
| 1 | C1-N2-C4-N5 45°; N2-C4-N5-O6 77°; C4-N5-O6-H26 -123°; C7-C8-B9-O10 97°; C8-B9-O10-H30 4° | 0.00 |
| 2 | C1-N2-C4-N5 66°; N2-C4-N5-O6 -80°; C4-N5-O6-H26 122°; C7-C8-B9-O10 99°; C8-B9-O10-H30 4° | 0.10 |
| 3 | C1-N2-C4-N5 68°; N2-C4-N5-O6 76°; C4-N5-O6-H26 -92°; C7-C8-B9-O10 92°; C8-B9-O10-H30 5° | 0.98 |
| 4 | C1-N2-C4-N5 65°; N2-C4-N5-O6 -79°; C4-N5-O6-H26 121°; C7-C8-B9-O10 11°; C8-B9-O10-H30 176° | 2.88 |
| 5 | C1-N2-C4-N5 46°; N2-C4-N5-O6 58°; C4-N5-O6-H26 129°; C7-C8-B9-O10 -166°; C8-B9-O10-H30 -176° | 5.82 |

**CN(C)[C@@]1(NO)C[C@H](B(O)O)S[C@H]1OC(F)(F)F**

| conformer | shape | relative energy (kcal/mol) |
| --- | --- | --- |
| 1 | C1-N2-C4-N5 62°; N2-C4-N5-O6 -86°; C4-N5-O6-H26 120°; C7-C8-B9-O10 -22°; C8-B9-O10-H30 -176°; hydrogen bond N5-H···O10 2.28 Å | 0.00 |
| 2 | C1-N2-C4-N5 -87°; N2-C4-N5-O6 70°; C4-N5-O6-H26 80°; C7-C8-B9-O10 -13°; C8-B9-O10-H30 -178°; hydrogen bond O6-H···O10 1.98 Å | 1.24 |
| 3 | C1-N2-C4-N5 -89°; N2-C4-N5-O6 65°; C4-N5-O6-H26 -120°; C7-C8-B9-O10 158°; C8-B9-O10-H30 -2° | 1.89 |